# Computed bond dissociation enthalpy by substituent (gas phase, 298.15 K, ±2 kJ/mol)

{"substituent": "aminomethyl", "molecule": "NCc1cccc(C=O)c1", "product": "NCc1cc[c]c(C=O)c1 + [H]", "bond_dissociation_enthalpy_kj_per_mol": 474.6}
{"substituent": "ethyl", "molecule": "CCc1cccc(C=O)c1", "product": "CCc1cc[c]c(C=O)c1 + [H]", "bond_dissociation_enthalpy_kj_per_mol": 475.1}
{"substituent": "tert-butyl", "molecule": "CC(C)(C)c1cccc(C=O)c1", "product": "CC(C)(C)c1cc[c]c(C=O)c1 + [H]", "bond_dissociation_enthalpy_kj_per_mol": 475.6}
{"substituent": "phenyl", "molecule": "O=Cc1cccc(-c2ccccc2)c1", "product": "O=Cc1[c]ccc(-c2ccccc2)c1 + [H]", "bond_dissociation_enthalpy_kj_per_mol": 475.7}
{"substituent": "vinyl", "molecule": "C=Cc1cccc(C=O)c1", "product": "C=Cc1cc[c]c(C=O)c1 + [H]", "bond_dissociation_enthalpy_kj_per_mol": 476.0}
{"substituent": "ethynyl", "molecule": "C#Cc1cccc(C=O)c1", "product": "C#Cc1cc[c]c(C=O)c1 + [H]", "bond_dissociation_enthalpy_kj_per_mol": 476.6}
{"substituent": "bromo", "molecule": "O=Cc1cccc(Br)c1", "product": "O=Cc1[c]ccc(Br)c1 + [H]", "bond_dissociation_enthalpy_kj_per_mol": 477.3}
{"substituent": "mercapto", "molecule": "O=Cc1cccc(S)c1", "product": "O=Cc1[c]ccc(S)c1 + [H]", "bond_dissociation_enthalpy_kj_per_mol": 477.5}

{"substituent": "cyclobutyl", "molecule": "NCCC(=O)CC(O)C1CCC1", "product": "NC[CH]C(=O)CC(O)C1CCC1 + [H]", "bond_dissociation_enthalpy_kj_per_mol": 390.4}
{"substituent": "H", "molecule": "NCCC(=O)CCO", "product": "NC[CH]C(=O)CCO + [H]", "bond_dissociation_enthalpy_kj_per_mol": 390.5}
{"substituent": "4-cyanophenyl", "molecule": "N#Cc1ccc(C(O)CC(=O)CCN)cc1", "product": "N#Cc1ccc(C(O)CC(=O)[CH]CN)cc1 + [H]", "bond_dissociation_enthalpy_kj_per_mol": 390.8}
{"substituent": "methylthio", "molecule": "CSC(O)CC(=O)CCN", "product": "CSC(O)CC(=O)[CH]CN + [H]", "bond_dissociation_enthalpy_kj_per_mol": 393.6}
{"substituent": "trifluoromethoxy", "molecule": "NCCC(=O)CC(O)OC(F)(F)F", "product": "NC[CH]C(=O)CC(O)OC(F)(F)F + [H]", "bond_dissociation_enthalpy_kj_per_mol": 393.6}
{"substituent": "benzyl", "molecule": "NCCC(=O)CC(O)Cc1ccccc1", "product": "NC[CH]C(=O)CC(O)Cc1ccccc1 + [H]", "bond_dissociation_enthalpy_kj_per_mol": 393.8}

{"substituent": "fluoro", "molecule": "NCC1CCN(F)CC1", "product": "NCC1[CH]CN(F)CC1 + [H]", "bond_dissociation_enthalpy_kj_per_mol": 417.2}
{"substituent": "H", "molecule": "NCC1CCNCC1", "product": "NCC1[CH]CNCC1 + [H]", "bond_dissociation_enthalpy_kj_per_mol": 418.8}
{"substituent": "bromo", "molecule": "NCC1CCN(Br)CC1", "product": "NCC1[CH]CN(Br)CC1 + [H]", "bond_dissociation_enthalpy_kj_per_mol": 419.3}
{"substituent": "acetoxy", "molecule": "CC(=O)ON1CCC(CN)CC1", "product": "CC(=O)ON1C[CH]C(CN)CC1 + [H]", "bond_dissociation_enthalpy_kj_per_mol": 419.8}
{"substituent": "methyl", "molecule": "CN1CCC(CN)CC1", "product": "CN1C[CH]C(CN)CC1 + [H]", "bond_dissociation_enthalpy_kj_per_mol": 420.0}
{"substituent": "methylthio", "molecule": "CSN1CCC(CN)CC1", "product": "CSN1C[CH]C(CN)CC1 + [H]", "bond_dissociation_enthalpy_kj_per_mol": 420.0}
{"substituent": "methoxycarbonyl", "molecule": "COC(=O)N1CCC(CN)CC1", "product": "COC(=O)N1C[CH]C(CN)CC1 + [H]", "bond_dissociation_enthalpy_kj_per_mol": 420.2}
{"substituent": "carbamoyl", "molecule": "NCC1CCN(C(N)=O)CC1", "product": "NCC1[CH]CN(C(N)=O)CC1 + [H]", "bond_dissociation_enthalpy_kj_per_mol": 421.6}